Bond dissociation enthalpies (calculated, gas phase, 298.15 K, some bonds left out, ±0.5 kcal/mol):

C=Cc1cccc(C(=O)CBr)c1:

bond: radicals formed; bond dissociation enthalpy (kcal/mol)
C-C: [CH]=C + O=C(CBr)c1c[c]ccc1; 116.2
C-H: C=Cc1c[c]cc(C(=O)CBr)c1 + [H]; 112.9
C-H: C=Cc1[c]ccc(C(=O)CBr)c1 + [H]; 112.5
C-H: C=Cc1cc[c]c(C(=O)CBr)c1 + [H]; 112.5
C-H: C=Cc1[c]c(C(=O)CBr)ccc1 + [H]; 111.3
C-H: [CH]=Cc1cccc(C(=O)CBr)c1 + [H]; 111.1
C-H: C=[C]c1cccc(C(=O)CBr)c1 + [H]; 103.6
C-C: C=Cc1c[c]ccc1 + O=[C]CBr; 97.3
C-H: C=Cc1cccc(C(=O)[CH]Br)c1 + [H]; 91.9
C-C: C=Cc1cccc([C]=O)c1 + [CH2]Br; 81.5
C-Br: [CH2]C(=O)c1cccc(C=C)c1 + [Br]; 62.6

Cc1ccc(C2CC2=O)cc1:

C-H: Cc1c[c]c(C2CC2=O)cc1 + [H]; 113.7
C-H: Cc1[c]cc(C2CC2=O)cc1 + [H]; 112.3
C-C: [CH3] + O=C1CC1c1cc[c]cc1; 103.5
C-H: [CH2]c1ccc(C2CC2=O)cc1 + [H]; 89.4
C-H: Cc1ccc([C]2CC2=O)cc1 + [H]; 88.1

COC(=O)CNC(=O)CCl:

N-H: COC(=O)C[N]C(=O)CCl + [H]; 112.5
C-O: C[O] + O=[C]CNC(=O)CCl; 101.8
C-H: [CH2]OC(=O)CNC(=O)CCl + [H]; 100.1
C-N: COC(=O)C[NH] + O=[C]CCl; 98.8
C-N: [CH2]C(=O)OC + [NH]C(=O)CCl; 95.1
C-H: COC(=O)CNC(=O)[CH]Cl + [H]; 93.1
C-O: [CH3] + [O]C(=O)CNC(=O)CCl; 90.2
C-C: CO[C]=O + [CH2]NC(=O)CCl; 87.0
C-C: COC(=O)CN[C]=O + [CH2]Cl; 86.0
C-H: COC(=O)[CH]NC(=O)CCl + [H]; 85.2
C-Cl: [CH2]C(=O)NCC(=O)OC + [Cl]; 80.9

C=CC(SC=CC(=C)C)C(F)F:

C-F: C=CC([CH]F)SC=CC(=C)C + [F]; 119.0
C-C: [CH]=CSC(C=C)C(F)F + C=[C]C; 114.8
C-H: [CH]=C(C)C=CSC(C=C)C(F)F + [H]; 112.9
C-H: [CH]=CC(SC=CC(=C)C)C(F)F + [H]; 111.6
C-H: C=[C]C(SC=CC(=C)C)C(F)F + [H]; 108.4
C-H: C=CC(SC=[C]C(=C)C)C(F)F + [H]; 104.2
C-H: C=CC(S[C]=CC(=C)C)C(F)F + [H]; 103.9
C-H: C=CC(SC=CC(=C)C)[C](F)F + [H]; 100.9
C-C: [CH]=C + C=C(C)C=CS[CH]C(F)F; 92.7
C-H: [CH2]C(=C)C=CSC(C=C)C(F)F + [H]; 90.9
C-C: C=[C]C=CSC(C=C)C(F)F + [CH3]; 90.8
C-S: C=CC([S])C(F)F + [CH]=CC(=C)C; 86.8
C-H: C=C[C](SC=CC(=C)C)C(F)F + [H]; 82.9
C-C: C=C[CH]SC=CC(=C)C + F[CH]F; 74.6
C-S: C=C[CH]C(F)F + C=C(C)C=C[S]; 49.4